Bond dissociation enthalpies, calculated (isolated molecules, 298.15 K, machine-learned potential, ±2 kJ/mol)

COC(=O)c1cc(Br)c(C2CC2)o1

bond  radicals formed                                     bond dissociation enthalpy (kJ/mol)
C-O   methyl radical, [CH3] + [O]C(=O)c1cc(Br)c(C2CC2)o1  371.6
C-O   methoxy radical, C[O] + O=[C]c1cc(Br)c(C2CC2)o1     416.5
C-C   CO[C]=O + Brc1c[c]oc1C1CC1                          479.1
C-Br  COC(=O)c1c[c]c(C2CC2)o1 + bromine atom, [Br]        365.6
C-C   COC(=O)c1cc(Br)[c]o1 + [CH]1CC1                     525.4
C-H   [CH2]OC(=O)c1cc(Br)c(C2CC2)o1 + hydrogen atom, [H]  414.9
C-H   COC(=O)c1[c]c(Br)c(C2CC2)o1 + hydrogen atom, [H]    509.0
C-H   COC(=O)c1cc(Br)c([C]2CC2)o1 + hydrogen atom, [H]    400.8
C-H   COC(=O)c1cc(Br)c(C2[CH]C2)o1 + hydrogen atom, [H]   456.3

COC(=O)c1cc(C(C)(C)C)oc1S

bond  radicals formed                                       bond dissociation enthalpy (kJ/mol)
C-O   methyl radical, [CH3] + CC(C)(C)c1cc(C([O])=O)c(S)o1  372.9
C-O   methoxy radical, C[O] + CC(C)(C)c1cc([C]=O)c(S)o1     425.5
C-C   CO[C]=O + CC(C)(C)c1c[c]c(S)o1                        492.3
C-C   COC(=O)c1c[c]oc1S + tert-butyl radical, C[C](C)C      466.5
C-C   COC(=O)c1cc([C](C)C)oc1S + methyl radical, [CH3]      307.1
C-S   COC(=O)c1[c]oc(C(C)(C)C)c1 + sulfanyl radical, [SH]   409.2
C-H   [CH2]OC(=O)c1cc(C(C)(C)C)oc1S + hydrogen atom, [H]    414.7
C-H   COC(=O)c1[c]c(C(C)(C)C)oc1S + hydrogen atom, [H]      504.5
C-H   [CH2]C(C)(C)c1cc(C(=O)OC)c(S)o1 + hydrogen atom, [H]  430.4
S-H   COC(=O)c1cc(C(C)(C)C)oc1[S] + hydrogen atom, [H]      323.4

COC(=O)c1cc(C2CC2)c(C(C)=O)o1

bond  radicals formed                                         bond dissociation enthalpy (kJ/mol)
C-O   methyl radical, [CH3] + CC(=O)c1oc(C([O])=O)cc1C1CC1    373.1
C-O   methoxy radical, C[O] + CC(=O)c1oc([C]=O)cc1C1CC1       420.0
C-C   CO[C]=O + CC(=O)c1o[c]cc1C1CC1                          472.1
C-C   COC(=O)c1c[c]c(C(C)=O)o1 + [CH]1CC1                     512.4
C-C   COC(=O)c1cc(C2CC2)[c]o1 + acetyl radical, C[C]=O        451.0
C-C   COC(=O)c1cc(C2CC2)c([C]=O)o1 + methyl radical, [CH3]    364.4
C-H   [CH2]OC(=O)c1cc(C2CC2)c(C(C)=O)o1 + hydrogen atom, [H]  415.9
C-H   COC(=O)c1[c]c(C2CC2)c(C(C)=O)o1 + hydrogen atom, [H]    503.6
C-H   COC(=O)c1cc([C]2CC2)c(C(C)=O)o1 + hydrogen atom, [H]    412.1
C-H   COC(=O)c1cc(C2[CH]C2)c(C(C)=O)o1 + hydrogen atom, [H]   454.7
C-H   [CH2]C(=O)c1oc(C(=O)OC)cc1C1CC1 + hydrogen atom, [H]    402.3

COC(=O)c1cc(C=O)c(C)o1

bond  radicals formed                                  bond dissociation enthalpy (kJ/mol)
C-O   methyl radical, [CH3] + Cc1oc(C([O])=O)cc1C=O    373.2
C-O   methoxy radical, C[O] + Cc1oc([C]=O)cc1C=O       418.1
C-C   CO[C]=O + Cc1o[c]cc1C=O                          476.1
C-C   COC(=O)c1c[c]c(C)o1 + formyl radical, [CH]=O     442.9
C-C   COC(=O)c1cc(C=O)[c]o1 + methyl radical, [CH3]    478.5
C-H   [CH2]OC(=O)c1cc(C=O)c(C)o1 + hydrogen atom, [H]  415.7
C-H   COC(=O)c1[c]c(C=O)c(C)o1 + hydrogen atom, [H]    507.3
C-H   COC(=O)c1cc([C]=O)c(C)o1 + hydrogen atom, [H]    375.5
C-H   [CH2]c1oc(C(=O)OC)cc1C=O + hydrogen atom, [H]    357.7

COC(=O)c1cc(C=O)co1

bond  radicals formed                               bond dissociation enthalpy (kJ/mol)
C-O   methyl radical, [CH3] + [O]C(=O)c1cc(C=O)co1  374.7
C-O   methoxy radical, C[O] + O=[C]c1cc(C=O)co1     419.3
C-C   CO[C]=O + O=Cc1c[c]oc1                        473.9
C-C   COC(=O)c1c[c]co1 + formyl radical, [CH]=O     440.2
C-H   [CH2]OC(=O)c1cc(C=O)co1 + hydrogen atom, [H]  416.1
C-H   COC(=O)c1[c]c(C=O)co1 + hydrogen atom, [H]    511.1
C-H   COC(=O)c1cc([C]=O)co1 + hydrogen atom, [H]    379.2
C-H   COC(=O)c1cc(C=O)[c]o1 + hydrogen atom, [H]    501.5

COC(=O)c1cc(CN)c(SC)o1

bond  radicals formed                                  bond dissociation enthalpy (kJ/mol)
C-O   methyl radical, [CH3] + CSc1oc(C([O])=O)cc1CN    369.4
C-O   methoxy radical, C[O] + CSc1oc([C]=O)cc1CN       415.1
C-C   CO[C]=O + CSc1o[c]cc1CN                          472.9
C-C   COC(=O)c1c[c]c(SC)o1 + [CH2]N                    435.1
C-N   [CH2]c1cc(C(=O)OC)oc1SC + amino radical, [NH2]   309.8
C-S   COC(=O)c1cc(CN)[c]o1 + C[S]                      395.6
C-S   COC(=O)c1cc(CN)c([S])o1 + methyl radical, [CH3]  249.9
C-H   [CH2]OC(=O)c1cc(CN)c(SC)o1 + hydrogen atom, [H]  417.2
C-H   COC(=O)c1[c]c(CN)c(SC)o1 + hydrogen atom, [H]    503.4
C-H   COC(=O)c1cc([CH]N)c(SC)o1 + hydrogen atom, [H]   344.6
N-H   COC(=O)c1cc(C[NH])c(SC)o1 + hydrogen atom, [H]   423.3
C-H   [CH2]Sc1oc(C(=O)OC)cc1CN + hydrogen atom, [H]    400.6